Torsional energies, computed (isolated molecules, the rest relaxed at each angle, atoms numbered as in the SMILES, hydrogens last, from a machine-learned potential, ±0.004 eV):

**CC(=O)/C=C/[SiH3]**

| C1-C2-C4-C5 angle (degrees) | relative energy (eV) |
| --- | --- |
| -150 | 0.051 |
| -120 | 0.150 |
| -90 | 0.225 |
| -60 | 0.144 |
| -30 | 0.045 |
| 0 | 0.000 |
| 30 | 0.045 |
| 60 | 0.144 |
| 90 | 0.225 |
| 120 | 0.150 |
| 150 | 0.051 |
| 180 | 0.017 |

**C#CC[C@@H](C)N**

| C2-C3-C4-C5 angle (degrees) | relative energy (eV) |
| --- | --- |
| -150 | 0.121 |
| -120 | 0.275 |
| -90 | 0.201 |
| -60 | 0.097 |
| -30 | 0.162 |
| 0 | 0.249 |
| 30 | 0.143 |
| 60 | 0.030 |
| 90 | 0.091 |
| 120 | 0.185 |
| 150 | 0.086 |
| 180 | 0.000 |